Bond dissociation enthalpy by substituent, computed (isolated molecules, 298.15 K, ±2 kJ/mol)

substituent: molecule, product, bond dissociation enthalpy (kJ/mol)
- acetyl: CC(=O)C(=N)CC1CO1, CC(=O)C(=[N])CC1CO1 + [H], 381
- fluoromethyl: N=C(CF)CC1CO1, [N]=C(CF)CC1CO1 + [H], 390
- H: N=CCC1CO1, [N]=CCC1CO1 + [H], 376
- amino: N=C(N)CC1CO1, [N]=C(N)CC1CO1 + [H], 401
- mercapto: N=C(S)CC1CO1, [N]=C(S)CC1CO1 + [H], 390
- hydroxy: N=C(O)CC1CO1, [N]=C(O)CC1CO1 + [H], 417
- ethyl: CCC(=N)CC1CO1, CCC(=[N])CC1CO1 + [H], 380

- trifluoromethyl: NC(CS)CC(F)(F)F, NC([CH]S)CC(F)(F)F + [H], 391
- vinyl: C=CCC(N)CS, C=CCC(N)[CH]S + [H], 394
- H: CC(N)CS, CC(N)[CH]S + [H], 392
- cyclopropyl: NC(CS)CC1CC1, NC([CH]S)CC1CC1 + [H], 392
- methoxy: COCC(N)CS, COCC(N)[CH]S + [H], 396
- carboxy: NC(CS)CC(=O)O, NC([CH]S)CC(=O)O + [H], 391
- nitro: NC(CS)C[N+](=O)[O-], NC([CH]S)C[N+](=O)[O-] + [H], 388
- isopropyl: CC(C)CC(N)CS, CC(C)CC(N)[CH]S + [H], 395
- bromo: NC(CS)CBr, NC([CH]S)CBr + [H], 387
- dimethylamino: CN(C)CC(N)CS, CN(C)CC(N)[CH]S + [H], 388
- methyl: CCC(N)CS, CCC(N)[CH]S + [H], 389
- methoxycarbonyl: COC(=O)CC(N)CS, COC(=O)CC(N)[CH]S + [H], 400